**Isomers, calculated (isolated molecules, 298.15 K)**

**C6H9NO2S (±0.5 kcal/mol)**

| isomer | relative enthalpy (kcal/mol) |
| --- | --- |
| Cc1ccc(S(C)(=O)=O)[nH]1 | 0.0 |
| C[S@@](=O)c1ccc(CO)[nH]1 | 18.0 |
| C[S@@](=O)c1ccc(CN)o1 | 30.1 |
| CCc1cc([S@@](C)=O)no1 | 43.1 |

**C15H14N4O (±0.3 kcal/mol)**

| isomer | relative enthalpy (kcal/mol) |
| --- | --- |
| O/N=C\[C@@H](Cc1ccnc2ccccc12)c1cnc[nH]1 | 0.0 |
| O/N=C/[C@@H](Cc1ccnc2ccccc12)c1cnc[nH]1 | 0.7 |

**C2H3BrN2 (±0.2 kcal/mol)**

| isomer | relative enthalpy (kcal/mol) |
| --- | --- |
| N=C=NCBr | 0.0 |
| [N-]=[N+]=CCBr | 21.0 |
| CC(Br)=[N+]=[N-] | 26.8 |

**C15H12N2OS (±0.8 kcal/mol)**

| isomer | relative enthalpy (kcal/mol) |
| --- | --- |
| CNc1cccc(C(=O)c2ccc3cnsc3c2)c1 | 0.0 |
| c1cc(Oc2ccc3c(c2)CCN3)c2cnsc2c1 | 6.4 |